Calculated enthalpies of isomers of C3H9NO5S2 (isolated molecules, 298.15 K, ±0.5 kcal/mol):

isomer: ΔH relative to the lowest isomer listed (kcal/mol)
CS(=O)(=O)CNS(=O)(=O)CO: 4.1
CS(=O)(=O)CS(=O)(=O)NCO: 0.0